Bond strengths, computed (isolated molecules, 298.15 K, ±0.03 eV)

CCc1cc(Br)nc(S(C)(=O)=O)c1:

bond,radicals formed,bond dissociation enthalpy (eV)
C-H,CCc1[c]c(S(C)(=O)=O)nc(Br)c1 + [H] (hydrogen atom),5.046
C-H,CCc1[c]c(Br)nc(S(C)(=O)=O)c1 + [H] (hydrogen atom),4.980
C-H,[CH2]S(=O)(=O)c1cc(CC)cc(Br)n1 + [H] (hydrogen atom),4.545
C-C,[CH2]C (ethyl radical) + CS(=O)(=O)c1c[c]cc(Br)n1,4.518
C-H,[CH2]Cc1cc(Br)nc(S(C)(=O)=O)c1 + [H] (hydrogen atom),4.435
C-H,C[CH]c1cc(Br)nc(S(C)(=O)=O)c1 + [H] (hydrogen atom),3.812
C-C,[CH3] (methyl radical) + [CH2]c1cc(Br)nc(S(C)(=O)=O)c1,3.442
C-Br,CCc1c[c]nc(S(C)(=O)=O)c1 + [Br] (bromine atom),3.387
C-S,CCc1c[c]nc(Br)c1 + C[S](=O)=O,3.348
C-S,CCc1cc(Br)nc([S](=O)=O)c1 + [CH3] (methyl radical),3.191

CCc1cc(C#N)nc(NC(C)=O)c1:

bond,radicals formed,bond dissociation enthalpy (eV)
C-C,CCc1c[c]nc(NC(C)=O)c1 + [C]#N,5.517
C-H,CCc1[c]c(C#N)nc(NC(C)=O)c1 + [H] (hydrogen atom),5.010
C-H,CCc1[c]c(NC(C)=O)nc(C#N)c1 + [H] (hydrogen atom),4.945
C-N,CCc1c[c]nc(C#N)c1 + CC([NH])=O,4.864
N-H,CCc1cc(C#N)nc([N]C(C)=O)c1 + [H] (hydrogen atom),4.620
C-C,[CH2]C (ethyl radical) + CC(=O)Nc1c[c]cc(C#N)n1,4.517
C-H,[CH2]Cc1cc(C#N)nc(NC(C)=O)c1 + [H] (hydrogen atom),4.425
C-H,[CH2]C(=O)Nc1cc(CC)cc(C#N)n1 + [H] (hydrogen atom),4.247
C-C,CCc1cc(C#N)nc(N[C]=O)c1 + [CH3] (methyl radical),3.875
C-N,CCc1cc([NH])nc(C#N)c1 + C[C]=O (acetyl radical),3.862
C-H,C[CH]c1cc(C#N)nc(NC(C)=O)c1 + [H] (hydrogen atom),3.811
C-C,[CH3] (methyl radical) + [CH2]c1cc(C#N)nc(NC(C)=O)c1,3.442

CCc1cc(C#N)nc(S(C)(=O)=O)c1:

bond,radicals formed,bond dissociation enthalpy (eV)
C-C,CCc1c[c]nc(S(C)(=O)=O)c1 + [C]#N,5.461
C-H,CCc1[c]c(S(C)(=O)=O)nc(C#N)c1 + [H] (hydrogen atom),5.040
C-H,CCc1[c]c(C#N)nc(S(C)(=O)=O)c1 + [H] (hydrogen atom),4.992
C-C,[CH2]C (ethyl radical) + CS(=O)(=O)c1c[c]cc(C#N)n1,4.549
C-H,[CH2]S(=O)(=O)c1cc(CC)cc(C#N)n1 + [H] (hydrogen atom),4.548
C-H,[CH2]Cc1cc(C#N)nc(S(C)(=O)=O)c1 + [H] (hydrogen atom),4.450
C-H,C[CH]c1cc(C#N)nc(S(C)(=O)=O)c1 + [H] (hydrogen atom),3.810
C-C,[CH3] (methyl radical) + [CH2]c1cc(C#N)nc(S(C)(=O)=O)c1,3.442
C-S,CCc1c[c]nc(C#N)c1 + C[S](=O)=O,3.308
C-S,CCc1cc(C#N)nc([S](=O)=O)c1 + [CH3] (methyl radical),3.206

CCc1cc(C(C)(C)C)cc(C(F)(F)F)n1:

bond,radicals formed,bond dissociation enthalpy (eV)
C-F,CCc1cc(C(C)(C)C)cc([C](F)F)n1 + [F] (fluorine atom),5.184
C-H,CCc1cc(C(C)(C)C)[c]c(C(F)(F)F)n1 + [H] (hydrogen atom),4.919
C-H,CCc1[c]c(C(C)(C)C)cc(C(F)(F)F)n1 + [H] (hydrogen atom),4.866
C-C,CCc1cc(C(C)(C)C)c[c]n1 + F[C](F)F,4.541
C-H,[CH2]C(C)(C)c1cc(CC)nc(C(F)(F)F)c1 + [H] (hydrogen atom),4.437
C-H,[CH2]Cc1cc(C(C)(C)C)cc(C(F)(F)F)n1 + [H] (hydrogen atom),4.425
C-C,[CH2]C (ethyl radical) + CC(C)(C)c1c[c]nc(C(F)(F)F)c1,4.337
C-C,CCc1c[c]cc(C(F)(F)F)n1 + C[C](C)C (tert-butyl radical),4.327
C-H,C[CH]c1cc(C(C)(C)C)cc(C(F)(F)F)n1 + [H] (hydrogen atom),3.800
C-C,[CH3] (methyl radical) + [CH2]c1cc(C(C)(C)C)cc(C(F)(F)F)n1,3.448
C-C,CCc1cc([C](C)C)cc(C(F)(F)F)n1 + [CH3] (methyl radical),3.295